Relaxed molecules: computed positions (Å); atoms in the order of the SMILES, hydrogens last

atom  x (Å)   y (Å)   z (Å)
C1    -4.014  0.090   0.929
O2    -3.004  0.340   -0.057
C3    -1.805  0.650   0.444
O4    -1.553  0.705   1.620
C5    -0.817  0.901   -0.675
N6    0.486   1.254   -0.178
C7    0.863   2.562   -0.191
O8    0.194   3.471   -0.631
C9    1.290   0.258   0.469
C10   1.791   -0.805  -0.488
O11   1.580   -0.840  -1.671
O12   2.502   -1.721  0.181
C13   3.019   -2.784  -0.631
H14   -4.147  0.965   1.559
H15   -3.731  -0.758  1.548
H16   -4.917  -0.125  0.371
H17   -1.182  1.729   -1.279
H18   -0.756  0.017   -1.309
H19   1.862   2.713   0.242
H20   2.157   0.736   0.925
H21   0.739   -0.226  1.276
H22   3.551   -3.435  0.051
H23   2.204   -3.314  -1.116
H24   3.688   -2.385  -1.388

Bonds of each atom but hydrogen, with their lengths:
C1: O2 1.433, H14 1.086, H15 1.087, H16 1.083
O2: C1 1.433, C3 1.336
C3: O2 1.336, O4 1.204, C5 1.514
O4: C3 1.204
C5: C3 1.514, N6 1.439, H17 1.088, H18 1.090
N6: C5 1.439, C7 1.361, C9 1.434
C7: N6 1.361, O8 1.211, H19 1.099
O8: C7 1.211
C9: N6 1.434, C10 1.516, H20 1.090, H21 1.090
C10: C9 1.516, O11 1.202, O12 1.339
O11: C10 1.202
O12: C10 1.339, C13 1.434
C13: O12 1.434, H22 1.083, H23 1.086, H24 1.086

Double bonds: C3=O4, C7=O8, C10=O11

SMILES: COC(=O)CN(C=O)CC(=O)OC


atom  x (Å)   y (Å)   z (Å)
N1    1.953   0.609   -1.136
C2    1.281   -0.652  -0.863
C3    0.270   -0.627  0.276
C4    -0.925  0.237   -0.023
O5    -1.103  0.794   -1.084
C6    -1.974  0.413   1.058
F7    -1.643  -0.264  2.214
H8    1.273   1.308   -1.403
H9    2.430   0.947   -0.311
H10   0.780   -0.967  -1.777
H11   2.039   -1.403  -0.640
H12   0.723   -0.271  1.206
H13   -0.104  -1.630  0.506
H14   -2.073  1.472   1.286
H15   -2.927  0.034   0.690

Bonds of each atom but hydrogen, with their lengths:
N1: C2 1.455, H8 1.011, H9 1.011
C2: N1 1.455, C3 1.523, H10 1.089, H11 1.090
C3: C2 1.523, C4 1.505, H12 1.094, H13 1.095
C4: C3 1.505, O5 1.211, C6 1.517
O5: C4 1.211
C6: C4 1.517, F7 1.380, H14 1.088, H15 1.090
F7: C6 1.380

Double bond: C4=O5

SMILES: NCCC(=O)CF